Computed reaction enthalpies from bond strengths (gas phase, 298.15 K, bond dissociation enthalpies in kcal/mol, from a machine-learned potential, ±0.6 kcal/mol)

CC(C)(C)c1ccc(C#N)cc1 + hydrogen chloride, Cl -> CC(C)(Cl)c1ccc(C#N)cc1 + methane, C: ΔH 2.2 kcal/mol
  broken: C-C in CC(C)(C)c1ccc(C#N)cc1 74.9, Cl-H in hydrogen chloride, Cl 103.0
  formed: C-Cl in CC(C)(Cl)c1ccc(C#N)cc1 71.0, C-H in methane, C 104.7

COCC(C=O)OC(F)(F)F + water, O -> formic acid, O=CO + COCCOC(F)(F)F: ΔH -9.5 kcal/mol
  broken: C-C in COCC(C=O)OC(F)(F)F 80.7, O-H in water, O 118.6
  formed: C-O in formic acid, O=CO 109.2, C-H in COCCOC(F)(F)F 99.6